**Enthalpies of isomers, calculated (gas phase, 298.15 K)**

C12H13ClFN (±3 kJ/mol):

isomer	relative enthalpy (kJ/mol)
C=C[C@H](N/C=C/CF)c1ccc(Cl)cc1	16.8
C=C[C@H](CCl)N/C=C/c1ccc(F)cc1	0.0

C13H15N (±1 kJ/mol):

isomer	relative enthalpy (kJ/mol)
N#C[C@H]1CCC[C@@H]1Cc1ccccc1	1.9
N#C[C@H]1CCC[C@H]1Cc1ccccc1	0.0

C12H10BrNO (±1 kJ/mol):

isomer	relative enthalpy (kJ/mol)
C=C(CO/C=C/Br)c1ccc(C#N)cc1	3.3
C=C(CO/C=C\Br)c1ccc(C#N)cc1	0.0

C17H30N2OSSi2 (±1.4 kJ/mol):

isomer	relative enthalpy (kJ/mol)
CC(=O)N[C@H]1CC[C@H]1SC[Si](C)(C)C[Si](C)(C)c1ccncc1	17.1
CC(=O)N[C@H]1CC[C@@H]1SC[Si](C)(C)C[Si](C)(C)c1ccncc1	0.0

C8H11F3O (±0.9 kJ/mol):

isomer	relative enthalpy (kJ/mol)
C=C(/C=C/C(C)C)OC(F)(F)F	0.0
C=C(/C=C\C(C)C)OC(F)(F)F	14.3

C7H8OS2 (±0.8 kJ/mol):

isomer	relative enthalpy (kJ/mol)
O[C@H](/C=C/S)c1cccs1	0.0
O[C@H](/C=C\S)c1cccs1	0.4

C8H9BrS (±1.9 kJ/mol):

isomer	relative enthalpy (kJ/mol)
CS[C@H](Br)c1ccccc1	6.8
SCCc1cccc(Br)c1	0.0
C=CC[C@H](Br)c1cccs1	75.8
Br[C@H]1CC[C@@H]1c1cccs1	80.6
C#CC/C=C/S[C@H](Br)C=C	305.3
S[C@H](Br)Cc1ccccc1	2.6

C14H18O2 (±1.1 kJ/mol):

isomer	relative enthalpy (kJ/mol)
COC(=O)C/C=C\c1cccc(C(C)C)c1	3.8
COC(=O)C/C=C/c1cccc(C(C)C)c1	0.0